Geometry, calculated (gas phase, Å, at the energy minimum)

**CC[C@H](C)[C@H](C)OC(=O)[C@@]1(C(C)=O)CN[C@H](Cl)[C@H](F)C1, C14H23ClFNO3**

Rotational constants (GHz): 0.582, 0.170, 0.161

43
CC[C@H](C)[C@H](C)OC(=O)[C@@]1(C(C)=O)CN[C@H](Cl)[C@H](F)C1 C14H23ClFNO3
H -2.156 -1.897 1.473
C 1.722 -2.289 -0.043
C 0.360 0.696 -0.060
H 0.629 -0.697 1.891
H -2.153 0.892 -1.033
F 1.027 4.926 -0.663
C -1.122 3.977 -0.329
H 1.197 -2.234 3.542
C 0.674 -3.548 1.883
H -1.886 2.196 -2.208
H -1.221 -1.028 -2.147
C -0.120 -1.217 1.296
O 1.300 1.009 0.622
H -0.310 -2.946 0.089
C 0.447 -2.527 0.761
C 0.739 2.727 -1.481
C -1.566 1.781 -1.246
C 0.242 0.496 -2.507
H -1.811 -0.375 2.310
H -0.407 -1.108 -3.736
H 2.476 -1.770 0.548
H 1.533 -1.688 -0.931
C -1.415 -1.359 2.064
H -1.252 -1.903 2.993
C -0.075 1.441 -1.325
H -1.363 4.646 0.490
H 2.142 -3.240 -0.374
H -1.656 0.113 -3.414
H -0.286 -3.837 2.314
H 1.801 2.506 -1.429
H 0.528 3.163 -2.458
H 1.084 -4.451 1.426
O 1.337 0.525 -3.016
H -2.758 2.857 0.033
O -0.423 -0.370 0.152
H 2.580 -2.787 2.607
H 0.696 3.385 0.567
C 0.375 3.735 -0.413
C 1.608 -3.084 2.996
C -0.828 -0.450 -2.982
N -1.775 2.729 -0.158
H 1.770 -3.885 3.715
Cl -1.685 4.892 -1.820

**CC[C@H](C)[C@@H](C)OC(=O)[C@]1(C(C)=O)CN[C@H](Cl)[C@@H](F)C1, C14H23ClFNO3**

Rotational constants (GHz): 0.548, 0.188, 0.176

43
CC[C@H](C)[C@@H](C)OC(=O)[C@]1(C(C)=O)CN[C@H](Cl)[C@@H](F)C1 C14H23ClFNO3
H 2.376 0.998 1.155
H 1.324 2.917 2.559
C 1.373 1.043 1.582
C -1.391 2.071 2.755
H -0.069 -3.907 -3.173
C -0.599 2.720 1.628
H 1.058 -3.049 -1.167
H -0.998 2.385 0.668
H 2.614 3.210 0.462
H 0.336 0.070 -3.637
H 1.340 0.636 -2.303
C 0.982 -0.688 -0.007
H -2.773 -1.900 -1.393
H 0.404 0.248 3.354
Cl -1.131 -4.996 -0.864
N -2.207 -2.565 -0.882
O 2.096 -1.126 0.126
H -0.026 1.630 -2.884
C 1.390 0.300 2.903
H -2.476 -3.883 -2.438
C 0.324 0.619 -2.696
C 1.526 3.263 0.452
C -0.500 -3.075 -2.620
H 1.769 -0.709 2.755
O -1.782 0.288 -1.644
H -0.766 -2.585 0.609
H 2.058 0.814 3.594
H 1.297 -1.926 -2.488
H -0.955 2.295 3.730
H -1.706 -1.093 0.482
F -1.037 -2.188 -3.564
C -0.633 -0.070 -1.758
C 0.546 -2.339 -1.816
H 1.173 2.839 -0.490
H -1.438 0.989 2.643
O 0.490 0.368 0.649
C -0.082 -1.251 -0.938
H -0.758 3.800 1.665
H -2.414 2.442 2.756
C -1.683 -3.543 -1.778
C 0.918 2.504 1.630
C -1.207 -1.870 -0.089
H 1.235 4.313 0.472

**Fc1ccc(/C=C/C=C/c2ccc(Cl)cc2)cc1, C16H12ClF**

Rotational constants (GHz): 2.438, 0.080, 0.078

30
Fc1ccc(/C=C/C=C/c2ccc(Cl)cc2)cc1 C16H12ClF
C 1.181 -0.426 1.360
C 1.979 -2.805 1.568
H -2.748 0.106 -3.466
C -1.964 2.781 -1.552
H 1.264 0.560 1.807
C 3.523 -2.090 3.774
C -1.168 0.400 -1.356
H -1.370 3.072 -0.697
C 0.380 -0.562 0.286
C -2.725 3.745 -2.191
C -2.740 1.127 -3.106
F 4.243 -4.319 3.931
C 2.751 -1.141 3.116
H -4.112 1.820 -4.615
H -1.257 -0.584 -1.804
C -1.955 1.452 -1.996
C -3.509 2.082 -3.758
H 1.385 -3.099 0.714
H 2.755 -0.118 3.470
H 4.129 -1.836 4.631
C -0.362 0.535 -0.285
Cl -4.446 4.592 -4.094
H 2.756 -4.793 1.879
C -3.495 3.388 -3.293
H -2.728 4.768 -1.844
H -0.244 1.501 0.194
C 2.742 -3.766 2.211
H 0.266 -1.528 -0.195
C 1.968 -1.474 2.006
C 3.503 -3.389 3.306

**Fc1ccc(/C=C/C=C\c2ccc(Cl)cc2)cc1, C16H12ClF**

Rotational constants (GHz): 0.690, 0.129, 0.111

30
Fc1ccc(/C=C/C=C\c2ccc(Cl)cc2)cc1 C16H12ClF
C 2.401 -2.082 1.709
H 3.292 -1.473 1.683
F -0.231 6.165 -0.944
C -1.145 -1.685 -1.021
H -1.822 0.462 -2.409
H -1.635 5.123 -2.844
C 1.076 -3.782 2.800
H -1.872 -1.846 -1.808
H 1.642 -1.356 -0.151
H -2.064 2.686 -3.090
C -1.234 4.411 -2.139
C -0.466 4.851 -1.079
C -1.218 0.706 -1.540
C -0.794 -0.306 -0.760
C 0.147 -3.703 1.772
Cl 3.365 -3.059 4.035
C -0.942 2.128 -1.349
H -1.136 -3.727 -0.615
H 0.248 1.940 0.440
C 1.461 -2.012 0.689
H -0.193 -0.098 0.116
C 0.071 3.978 -0.146
C -1.465 3.047 -2.264
C 2.196 -2.962 2.763
C 0.309 -2.806 0.711
C -0.171 2.621 -0.288
H 0.940 -4.471 3.620
H -0.725 -4.343 1.796
C -0.699 -2.770 -0.357
H 0.664 4.365 0.668

**Fc1ccc(/C=C\C=C\c2ccc(Cl)cc2)cc1, C16H12ClF**

Rotational constants (GHz): 0.732, 0.126, 0.110

30
Fc1ccc(/C=C\C=C\c2ccc(Cl)cc2)cc1 C16H12ClF
C 2.243 -1.813 3.847
C 1.176 0.029 2.674
H -0.802 -0.385 1.945
H 3.108 0.126 3.603
H -0.154 -0.962 -1.795
H -1.173 -2.060 -3.745
C 1.135 -2.596 3.577
H -1.690 2.810 -3.127
C -1.286 -0.996 -3.597
C -0.862 1.012 -2.302
C 1.232 1.424 2.217
H 3.073 -2.230 4.398
H -0.819 -2.743 2.728
H 0.869 2.978 0.875
Cl -2.717 -1.027 -5.888
H -2.701 1.699 -5.092
H 0.292 0.060 0.017
C -0.721 -0.368 -2.499
F 1.118 -3.868 4.008
C 0.238 1.139 -0.055
H -0.365 2.795 -1.181
C 2.250 -0.500 3.399
C 0.038 -2.106 2.893
C -1.575 1.742 -3.257
H 1.700 2.122 2.900
C 0.784 1.910 1.041
C -0.304 1.712 -1.146
C -2.002 -0.243 -4.521
C -2.148 1.127 -4.363
C 0.064 -0.790 2.448

**O=C(CCCl)O/N=C/C1CC1, C7H10ClNO2**

Rotational constants (GHz): 1.810, 0.323, 0.281

21
O=C(CCCl)O/N=C/C1CC1 C7H10ClNO2
C -0.560 -0.377 -1.229
H 0.996 -0.226 2.196
H -1.596 -0.626 -1.450
C 0.409 0.921 3.930
C -1.085 0.227 2.093
H 0.650 1.441 1.847
H 1.441 -0.164 -1.997
H 0.129 0.072 4.544
H 0.717 0.538 -4.281
C -0.000 -0.006 -3.687
O -1.999 0.205 2.869
H -0.221 1.764 4.190
H -1.027 0.302 -3.813
H -0.580 -2.111 -3.313
C 0.436 -0.413 -2.299
H 1.167 -1.892 -3.778
C 0.330 0.595 2.455
C 0.266 -1.445 -3.390
Cl 2.086 1.358 4.362
N -0.208 -0.059 -0.046
O -1.350 -0.104 0.798